**Conformers of NCC(=O)c1cccc(CN)c1 (calculated, isolated molecules, atoms numbered as in the SMILES, hydrogens last, from a machine-learned potential, ±0.1 kcal/mol)**

| conformer | shape | ΔE (kcal/mol) |
| --- | --- | --- |
| 1 | H13-N1-C2-C3 -55°; N1-C2-C3-O4 0°; C2-C3-C5-C6 -178°; C8-C9-C10-N11 -143°; C9-C10-N11-H22 68° | 0.00 |
| 2 | H13-N1-C2-C3 -60°; N1-C2-C3-O4 -2°; C2-C3-C5-C6 0°; C8-C9-C10-N11 -42°; C9-C10-N11-H22 175° | 0.03 |
| 3 | H13-N1-C2-C3 -58°; N1-C2-C3-O4 -2°; C2-C3-C5-C6 -178°; C8-C9-C10-N11 42°; C9-C10-N11-H22 67° | 0.29 |
| 4 | H13-N1-C2-C3 17°; N1-C2-C3-O4 -8°; C2-C3-C5-C6 -177°; C8-C9-C10-N11 -139°; C9-C10-N11-H22 67°; hydrogen bond N1-H···O4 2.14 Å | 0.74 |